## Electron affinities of radicals, calculated (gas phase, 298.15 K, ±0.5 kcal/mol)

radical,anion,electron affinity (kcal/mol)
CC1CCC[C](C#N)N1,CC1CCC[C-](C#N)N1,21.0
CC1CCCC(C#N)[N]1,CC1CCCC(C#N)[N-]1,36.9
C[C](CCC=O)C(=O)O,C[C-](CCC=O)C(=O)O,42.3
CC(CCC=O)C([O])=O,CC(CCC=O)C(=O)[O-],84.4
C[CH]C(=O)N(C)C,C[CH-]C(=O)N(C)C,31.5
COC(=O)[CH]C(N)CN,COC(=O)[CH-]C(N)CN,44.0
COC(=O)CC([NH])CN,COC(=O)CC([NH-])CN,29.9
COC(=O)CC(N)C[NH],COC(=O)CC(N)C[NH-],26.3
C=CCC(C)([NH])O,C=CCC(C)([NH-])O,35.6
C=CCC(C)(N)[O],C=CCC(C)(N)[O-],50.8